Enthalpies of homolysis (computed, gas phase, 298.15 K, ±2 kJ/mol)

CC(C)CCCN=[N+]=[N-]:

{"bond": "C-H", "radicals_formed": "[CH2]C(C)CCCN=[N+]=[N-] + [H] (hydrogen atom)", "enthalpy_of_homolysis_kj_per_mol": 426}
{"bond": "C-H", "radicals_formed": "CC(C)C[CH]CN=[N+]=[N-] + [H] (hydrogen atom)", "enthalpy_of_homolysis_kj_per_mol": 417}
{"bond": "C-H", "radicals_formed": "CC(C)[CH]CCN=[N+]=[N-] + [H] (hydrogen atom)", "enthalpy_of_homolysis_kj_per_mol": 416}
{"bond": "C-H", "radicals_formed": "C[C](C)CCCN=[N+]=[N-] + [H] (hydrogen atom)", "enthalpy_of_homolysis_kj_per_mol": 404}
{"bond": "C-H", "radicals_formed": "CC(C)CC[CH]N=[N+]=[N-] + [H] (hydrogen atom)", "enthalpy_of_homolysis_kj_per_mol": 381}
{"bond": "C-C", "radicals_formed": "[CH2]C(C)C + [CH2]CN=[N+]=[N-]", "enthalpy_of_homolysis_kj_per_mol": 377}
{"bond": "C-C", "radicals_formed": "[CH3] (methyl radical) + C[CH]CCCN=[N+]=[N-]", "enthalpy_of_homolysis_kj_per_mol": 369}
{"bond": "C-C", "radicals_formed": "C[CH]C (isopropyl radical) + [CH2]CCN=[N+]=[N-]", "enthalpy_of_homolysis_kj_per_mol": 367}
{"bond": "C-C", "radicals_formed": "[CH2]CC(C)C + [CH2]N=[N+]=[N-]", "enthalpy_of_homolysis_kj_per_mol": 340}
{"bond": "C-N", "radicals_formed": "[CH2]CCC(C)C + [N]=[N+]=[N-]", "enthalpy_of_homolysis_kj_per_mol": 304}

N#CC1CCSCC1:

{"bond": "C-C", "radicals_formed": "[C]#N + [CH]1CCSCC1", "enthalpy_of_homolysis_kj_per_mol": 500}
{"bond": "C-H", "radicals_formed": "N#CC1[CH]CSCC1 + [H] (hydrogen atom)", "enthalpy_of_homolysis_kj_per_mol": 416}
{"bond": "C-H", "radicals_formed": "N#CC1C[CH]SCC1 + [H] (hydrogen atom)", "enthalpy_of_homolysis_kj_per_mol": 391}
{"bond": "C-H", "radicals_formed": "N#C[C]1CCSCC1 + [H] (hydrogen atom)", "enthalpy_of_homolysis_kj_per_mol": 378}

C=C(C)CC(OC)(OC)c1ccc(F)cc1:

{"bond": "C-F", "radicals_formed": "C=C(C)CC(OC)(OC)c1cc[c]cc1 + [F] (fluorine atom)", "enthalpy_of_homolysis_kj_per_mol": 531}
{"bond": "C-H", "radicals_formed": "C=C(C)CC(OC)(OC)c1c[c]c(F)cc1 + [H] (hydrogen atom)", "enthalpy_of_homolysis_kj_per_mol": 481}
{"bond": "C-H", "radicals_formed": "C=C(C)CC(OC)(OC)c1[c]cc(F)cc1 + [H] (hydrogen atom)", "enthalpy_of_homolysis_kj_per_mol": 474}
{"bond": "C-H", "radicals_formed": "[CH]=C(C)CC(OC)(OC)c1ccc(F)cc1 + [H] (hydrogen atom)", "enthalpy_of_homolysis_kj_per_mol": 470}
{"bond": "C-C", "radicals_formed": "C=C(C)C[C](OC)OC + Fc1cc[c]cc1", "enthalpy_of_homolysis_kj_per_mol": 421}
{"bond": "C-C", "radicals_formed": "C=[C]C + [CH2]C(OC)(OC)c1ccc(F)cc1", "enthalpy_of_homolysis_kj_per_mol": 415}
{"bond": "C-C", "radicals_formed": "C=[C]CC(OC)(OC)c1ccc(F)cc1 + [CH3] (methyl radical)", "enthalpy_of_homolysis_kj_per_mol": 414}
{"bond": "C-H", "radicals_formed": "[CH2]OC(CC(=C)C)(OC)c1ccc(F)cc1 + [H] (hydrogen atom)", "enthalpy_of_homolysis_kj_per_mol": 403}
{"bond": "C-H", "radicals_formed": "C=C(C)[CH]C(OC)(OC)c1ccc(F)cc1 + [H] (hydrogen atom)", "enthalpy_of_homolysis_kj_per_mol": 375}
{"bond": "C-H", "radicals_formed": "[CH2]C(=C)CC(OC)(OC)c1ccc(F)cc1 + [H] (hydrogen atom)", "enthalpy_of_homolysis_kj_per_mol": 371}
{"bond": "C-O", "radicals_formed": "C=C(C)CC([O])(OC)c1ccc(F)cc1 + [CH3] (methyl radical)", "enthalpy_of_homolysis_kj_per_mol": 346}
{"bond": "C-O", "radicals_formed": "C=C(C)C[C](OC)c1ccc(F)cc1 + C[O] (methoxy radical)", "enthalpy_of_homolysis_kj_per_mol": 333}
{"bond": "C-C", "radicals_formed": "[CH2]C(=C)C + CO[C](OC)c1ccc(F)cc1", "enthalpy_of_homolysis_kj_per_mol": 279}

C=C(C#CC)C1CC1:

{"bond": "C-C", "radicals_formed": "C=[C]C1CC1 + [C]#CC", "enthalpy_of_homolysis_kj_per_mol": 558}
{"bond": "C-C", "radicals_formed": "[C]#CC(=C)C1CC1 + [CH3] (methyl radical)", "enthalpy_of_homolysis_kj_per_mol": 516}
{"bond": "C-H", "radicals_formed": "[CH]=C(C#CC)C1CC1 + [H] (hydrogen atom)", "enthalpy_of_homolysis_kj_per_mol": 466}
{"bond": "C-H", "radicals_formed": "C=C(C#CC)C1[CH]C1 + [H] (hydrogen atom)", "enthalpy_of_homolysis_kj_per_mol": 454}
{"bond": "C-C", "radicals_formed": "C=[C]C#CC + [CH]1CC1", "enthalpy_of_homolysis_kj_per_mol": 418}
{"bond": "C-H", "radicals_formed": "C=C(C#CC)[C]1CC1 + [H] (hydrogen atom)", "enthalpy_of_homolysis_kj_per_mol": 403}
{"bond": "C-H", "radicals_formed": "[CH2]C#CC(=C)C1CC1 + [H] (hydrogen atom)", "enthalpy_of_homolysis_kj_per_mol": 368}